Reaction energies, computed (gas phase, 298.15 K, from a machine-learned potential, ±0.03 eV):

reaction	ΔH (eV)
FC1CCSCC1 + ClCl = FC1CCSCC1Cl + Cl	-1.280
FC1CCSCC1 + OO = O=S1CCC(F)CC1 + O	-2.320
FC1CCSCC1 + ClCl = FC1(Cl)CCSCC1 + Cl	-1.436
FC1CCc2scnc2C1 + O[N+](=O)[O-] = O=[N+]([O-])c1nc2c(s1)CCC(F)C2 + O	-1.061
FC1CCc2scnc2C1 + ClCl = FC1(Cl)CCc2scnc2C1 + Cl	-1.404
FC1CCc2scnc2C1 + ClCl = FC1Cc2ncsc2C(Cl)C1 + Cl	-1.252
FC1CCc2scnc2C1 + ClCl = FC1CCc2sc(Cl)nc2C1 + Cl	-1.173